Computed conformers of C[Si](C)(C)[C@@H]1C[C@@H]1/C=C/c1ccco1 (gas phase, atoms numbered as in the SMILES, hydrogens last, from a machine-learned potential, ±0.4 kJ/mol)

| conformer | shape | relative energy (kJ/mol) |
| --- | --- | --- |
| 1 | C1-Si2-C5-C6 135°; C6-C7-C8-C9 151°; C8-C9-C10-C11 179° | 0.00 |
| 2 | C1-Si2-C5-C6 131°; C6-C7-C8-C9 150°; C8-C9-C10-C11 -3° | 5.65 |
| 3 | C1-Si2-C5-C6 -113°; C6-C7-C8-C9 18°; C8-C9-C10-C11 7° | 7.72 |